Isomers, computed (gas phase, 298.15 K)

C8H17N3O2S (±1 kJ/mol):

isomer: ΔH relative to the lowest isomer listed (kJ/mol)
CN[C@@H]1CN[C@H](NCC(=O)OC)SC1: 9
CN[C@@H]1CN[C@@H](NCC(=O)OC)SC1: 0

C8H12O4S (±2 kJ/mol):

CS(=O)(=O)[C@@H]1C[C@@H](C2CC2)OC1=O: 34
CS(=O)(=O)[C@@H]1C[C@@H](C=O)CCC1=O: 0

C6H10O4S (±2 kJ/mol):

C[S@@](=O)/C=C/C(=O)OCCO: 115
COC(=O)C/C=C/S(C)(=O)=O: 61
COC(=O)/C=C(\C)S(C)(=O)=O: 52
CC(=O)OC/C=C/S(C)(=O)=O: 50
CC(=O)O/C=C(\C)S(C)(=O)=O: 34
CC(=O)O/C=C\CS(C)(=O)=O: 33
C[S@@](=O)C/C(O)=C/CC(=O)O: 21
CS(=O)(=O)C/C=C/CC(=O)O: 0

C6H11F2N (±0.8 kJ/mol):

N[C@@H]1CC[C@@H](C(F)F)C1: 3
N[C@@H]1CC[C@H](C(F)F)C1: 0

C14H17ClO (±1.1 kJ/mol):

CC(C)(C)/C=C\C(=O)Cc1ccc(Cl)cc1: 23
CC(C)(C)/C=C/C(=O)Cc1ccc(Cl)cc1: 0

C8H10O (±0.8 kJ/mol):

C=C(C#CC)/C=C\OC: 17
C=C(C#CC)/C=C/OC: 0

C7H7F3O3 (±1 kJ/mol):

O=C(/C=C(/O)[C@@H]1CO1)CC(F)(F)F: 24
O=C(/C=C(\O)[C@@H]1CO1)CC(F)(F)F: 0

C8H11NO4 (±1 kJ/mol):

C=C[C@@H](N/C=C/C(=O)OC)C(=O)O: 6
C=C[C@@H](N/C=C\C(=O)OC)C(=O)O: 0